# Conformers (calculated, isolated molecules, atoms numbered as in the SMILES, hydrogens last, ±0.004 eV)

## CC#CCC(=O)OC(=O)Cc1ccc(OC)cc1

conformer: shape | ΔE (eV)
- 1: C3-C4-C5-O6 134°; C4-C5-O7-C8 -48°; C5-O7-C8-O9 -10°; O7-C8-C10-C11 -94°; C8-C10-C11-C12 -71° | 0.000
- 2: C3-C4-C5-O6 -4°; C4-C5-O7-C8 151°; C5-O7-C8-O9 145°; O7-C8-C10-C11 -38°; C8-C10-C11-C12 -62° | 0.030
- 3: C3-C4-C5-O6 5°; C4-C5-O7-C8 -157°; C5-O7-C8-O9 -143°; O7-C8-C10-C11 42°; C8-C10-C11-C12 66° | 0.044
- 4: C3-C4-C5-O6 140°; C4-C5-O7-C8 -41°; C5-O7-C8-O9 -23°; O7-C8-C10-C11 175°; C8-C10-C11-C12 73° | 0.064
- 5: C3-C4-C5-O6 -142°; C4-C5-O7-C8 44°; C5-O7-C8-O9 18°; O7-C8-C10-C11 -77°; C8-C10-C11-C12 -90° | 0.081

## CC(=O)CC(=O)OC(=O)CC#N

- 1: C1-C2-C4-C5 -179°; C2-C4-C5-O6 -128°; C4-C5-O7-C8 18°; C5-O7-C8-O9 29°; O7-C8-C10-C11 -172° | 0.000
- 2: C1-C2-C4-C5 -179°; C2-C4-C5-O6 -99°; C4-C5-O7-C8 -158°; C5-O7-C8-O9 -145°; O7-C8-C10-C11 159° | 0.029
- 3: C1-C2-C4-C5 154°; C2-C4-C5-O6 -126°; C4-C5-O7-C8 28°; C5-O7-C8-O9 25°; O7-C8-C10-C11 -40° | 0.047
- 4: C1-C2-C4-C5 -147°; C2-C4-C5-O6 130°; C4-C5-O7-C8 -31°; C5-O7-C8-O9 -29°; O7-C8-C10-C11 -22° | 0.059
- 5: C1-C2-C4-C5 -176°; C2-C4-C5-O6 -97°; C4-C5-O7-C8 168°; C5-O7-C8-O9 140°; O7-C8-C10-C11 -32° | 0.072